## Bond dissociation enthalpies, computed (gas phase, 298.15 K, machine-learned potential, ±2 kJ/mol)

### CSc1ccc(CN)cc1N

| bond | radicals formed | bond dissociation enthalpy (kJ/mol) |
| --- | --- | --- |
| C-S | methyl radical ([CH3]) + NCc1ccc([S])c(N)c1 | 259.9 |
| C-S | C[S] + NCc1cc[c]c(N)c1 | 373.7 |
| C-C | CSc1cc[c]cc1N + [CH2]N | 399.0 |
| C-N | [CH2]c1ccc(SC)c(N)c1 + amino radical ([NH2]) | 306.6 |
| C-N | CSc1[c]cc(CN)cc1 + amino radical ([NH2]) | 442.6 |
| C-H | [CH2]Sc1ccc(CN)cc1N + hydrogen atom ([H]) | 397.1 |
| C-H | CSc1[c]cc(CN)cc1N + hydrogen atom ([H]) | 472.7 |
| C-H | CSc1c[c]c(CN)cc1N + hydrogen atom ([H]) | 474.5 |
| C-H | CSc1ccc([CH]N)cc1N + hydrogen atom ([H]) | 334.6 |
| N-H | CSc1ccc(C[NH])cc1N + hydrogen atom ([H]) | 420.6 |
| C-H | CSc1ccc(CN)[c]c1N + hydrogen atom ([H]) | 472.2 |
| N-H | CSc1ccc(CN)cc1[NH] + hydrogen atom ([H]) | 387.8 |

### C=CCNC(=O)OCC=C

| bond | radicals formed | bond dissociation enthalpy (kJ/mol) |
| --- | --- | --- |
| C-C | vinyl radical ([CH]=C) + [CH2]NC(=O)OCC=C | 393.4 |
| C-N | allyl radical ([CH2]C=C) + C=CCOC([NH])=O | 339.8 |
| C-N | C=CC[NH] + C=CCO[C]=O | 425.3 |
| C-O | C=CCN[C]=O + C=CC[O] | 415.0 |
| C-O | C=CCNC([O])=O + allyl radical ([CH2]C=C) | 308.3 |
| C-C | [CH2]OC(=O)NCC=C + vinyl radical ([CH]=C) | 414.5 |
| C-H | [CH]=CCNC(=O)OCC=C + hydrogen atom ([H]) | 467.5 |
| C-H | C=[C]CNC(=O)OCC=C + hydrogen atom ([H]) | 456.3 |
| C-H | C=C[CH]NC(=O)OCC=C + hydrogen atom ([H]) | 330.3 |
| N-H | C=CC[N]C(=O)OCC=C + hydrogen atom ([H]) | 451.2 |
| C-H | C=C[CH]OC(=O)NCC=C + hydrogen atom ([H]) | 345.5 |
| C-H | C=[C]COC(=O)NCC=C + hydrogen atom ([H]) | 458.6 |
| C-H | [CH]=CCOC(=O)NCC=C + hydrogen atom ([H]) | 467.1 |